Heats of reaction (computed, isolated molecules, 298.15 K, ±0.5 kcal/mol)

| reaction | reaction enthalpy (kcal/mol) | ΔG (kcal/mol) |
| --- | --- | --- |
| CCC(Br)CCN(C)C + hydrogen chloride (Cl) ⇌ CCC(Cl)CCN(C)C + hydrogen bromide (Br) | 2.0 | 1.8 |
| CCC(Br)CCl + chlorine (ClCl) ⇌ CC(Cl)C(Br)CCl + hydrogen chloride (Cl) | -29.5 | -28.5 |
| CCC(Br)CN + ammonia (N) ⇌ CCC(N)CN + hydrogen bromide (Br) | 6.0 | 6.6 |
| CCC(Br)COC + hydrogen chloride (Cl) ⇌ CCC(Cl)COC + hydrogen bromide (Br) | 2.0 | 1.9 |